Bonds broken and formed, computed (isolated molecules, 298.15 K, bond dissociation enthalpies in kJ/mol, from a machine-learned potential, ±2 kJ/mol)

COCCc1ccccc1 + S (hydrogen sulfide) → SCCc1ccccc1 + CO (methanol)
Broken: C-O in COCCc1ccccc1 361.7, S-H in S (hydrogen sulfide) 380.5
Formed: C-S in SCCc1ccccc1 317.4, O-H in CO (methanol) 438.1
ΔH = 742.2 - 755.5 = -13.3 kJ/mol